Relaxed molecules, calculated positions (Å). Atoms in the order of the SMILES, hydrogens last

**CC(=N)c1ccccc1**

atom x y z
C1 1.311 -1.414 -1.675
C2 0.136 -1.425 -0.734
N3 -0.630 -2.435 -0.568
C4 -0.149 -0.188 0.041
C5 -1.240 -0.158 0.918
C6 -1.524 0.986 1.645
C7 -0.726 2.121 1.512
C8 0.360 2.100 0.647
C9 0.646 0.952 -0.084
H10 1.203 -0.628 -2.422
H11 2.238 -1.226 -1.134
H12 1.393 -2.372 -2.184
H13 -0.326 -3.207 -1.156
H14 -1.849 -1.045 1.008
H15 -2.371 0.998 2.318
H16 -0.951 3.013 2.079
H17 0.984 2.975 0.538
H18 1.495 0.953 -0.752

**CC(=O)O[C@H](CCO)CC(C)C**

atom x y z
C1 0.313 1.443 -2.931
C2 0.885 0.919 -1.648
O3 1.905 1.327 -1.138
O4 0.110 -0.035 -1.130
C5 0.471 -0.584 0.169
C6 1.222 -1.887 -0.041
C7 2.526 -1.736 -0.809
O8 3.443 -0.884 -0.152
C9 -0.825 -0.772 0.939
C10 -1.345 0.466 1.668
C11 -1.558 1.663 0.747
C12 -2.638 0.124 2.398
H13 -0.572 2.035 -2.702
H14 0.005 0.619 -3.570
H15 1.049 2.064 -3.429
H16 1.114 0.140 0.669
H17 1.446 -2.299 0.943
H18 0.569 -2.593 -0.560
H19 3.007 -2.709 -0.888
H20 2.332 -1.387 -1.828
H21 3.156 0.020 -0.325
H22 -0.666 -1.562 1.676
H23 -1.584 -1.141 0.243
H24 -0.594 0.744 2.415
H25 -2.008 2.488 1.300
H26 -2.227 1.402 -0.074
H27 -0.622 2.025 0.323
H28 -2.504 -0.724 3.070
H29 -3.421 -0.135 1.681
H30 -2.992 0.971 2.985

**O=C[C@H]1C[C@H]1/C=C/Cl**

atom x y z
O1 -1.115 -2.421 1.687
C2 -0.416 -1.760 0.957
C3 0.118 -0.432 1.315
C4 1.448 -0.018 0.732
C5 0.209 0.663 0.251
C6 -0.271 0.443 -1.126
C7 -0.977 1.360 -1.780
Cl8 -1.523 1.129 -3.399
H9 -0.126 -2.143 -0.038
H10 -0.126 -0.109 2.315
H11 2.124 0.524 1.375
H12 1.917 -0.714 0.051
H13 0.022 1.653 0.642
H14 -0.024 -0.486 -1.624
H15 -1.258 2.312 -1.357

**CC#CCC(=N)OCC(F)(F)F**

atom x y z
C1 2.308 -3.621 -1.512
C2 1.267 -2.645 -1.207
C3 0.394 -1.850 -0.961
C4 -0.635 -0.871 -0.635
C5 -0.101 0.299 0.155
N6 1.072 0.523 0.563
O7 -1.108 1.166 0.405
C8 -0.730 2.310 1.141
C9 -1.970 3.151 1.305
F10 -2.939 2.499 1.947
F11 -2.462 3.553 0.132
F12 -1.671 4.243 2.017
H13 2.233 -3.954 -2.544
H14 2.220 -4.491 -0.864
H15 3.295 -3.187 -1.366
H16 -1.435 -1.331 -0.054
H17 -1.099 -0.479 -1.541
H18 1.681 -0.239 0.278
H19 -0.348 2.040 2.124
H20 0.028 2.888 0.615

**COC(=O)CCC(=O)S**

atom x y z
C1 3.087 -0.033 0.084
O2 1.886 -0.587 0.635
C3 0.795 -0.401 -0.118
O4 0.803 0.168 -1.181
C5 -0.422 -1.016 0.520
C6 -1.691 -0.565 -0.174
C7 -1.939 0.913 0.035
O8 -1.370 1.581 0.857
S9 -3.201 1.567 -1.043
H10 3.308 -0.491 -0.877
H11 2.979 1.040 -0.048
H12 3.866 -0.255 0.804
H13 -0.431 -0.750 1.575
H14 -0.319 -2.100 0.459
H15 -2.557 -1.098 0.223
H16 -1.647 -0.762 -1.244
H17 -3.149 2.790 -0.503

**C/C(=C\P(C)C)OC(F)(F)F**

atom x y z
C1 0.071 -2.463 -0.531
C2 -0.211 -1.312 0.370
C3 -0.036 -0.012 0.123
P4 0.617 0.618 -1.447
C5 -0.678 1.876 -1.792
C6 1.913 1.732 -0.773
O7 -0.715 -1.832 1.567
C8 -1.097 -1.026 2.576
F9 -0.098 -0.283 3.053
F10 -2.084 -0.198 2.232
F11 -1.534 -1.802 3.553
H12 -0.847 -3.019 -0.714
H13 0.479 -2.116 -1.474
H14 0.779 -3.139 -0.053
H15 -0.292 0.721 0.880
H16 -0.358 2.497 -2.627
H17 -1.603 1.376 -2.075
H18 -0.868 2.513 -0.928
H19 2.740 1.138 -0.386
H20 1.528 2.369 0.024
H21 2.293 2.363 -1.577

**CC(C)(C)C[C@H](O)[C@@H](O)C=O**

atom x y z
C1 2.716 -0.108 0.200
C2 1.308 0.412 0.484
C3 1.137 1.769 -0.196
C4 1.131 0.569 1.993
C5 0.317 -0.610 -0.098
C6 -1.161 -0.347 0.135
O7 -1.494 -0.783 1.438
C8 -2.046 -1.112 -0.863
O9 -3.375 -1.101 -0.405
C10 -1.980 -0.500 -2.240
O11 -2.965 -0.032 -2.763
H12 3.466 0.586 0.581
H13 2.876 -1.074 0.680
H14 2.882 -0.229 -0.873
H15 0.162 2.208 0.009
H16 1.893 2.467 0.165
H17 1.254 1.682 -1.279
H18 0.150 0.969 2.243
H19 1.892 1.246 2.385
H20 1.231 -0.391 2.498
H21 0.529 -1.598 0.318
H22 0.511 -0.672 -1.172
H23 -1.393 0.721 0.032
H24 -2.457 -0.804 1.477
H25 -1.685 -2.145 -0.920
H26 -3.889 -0.640 -1.083
H27 -1.006 -0.484 -2.747

**O=CC(C=O)Cc1ccco1**

atom x y z
O1 2.367 0.769 -2.108
C2 1.352 0.279 -1.678
C3 1.369 -0.851 -0.665
C4 2.237 -0.443 0.516
O5 1.970 -0.718 1.657
C6 -0.013 -1.341 -0.235
C7 -0.899 -0.248 0.253
C8 -1.027 0.405 1.437
C9 -2.054 1.386 1.251
C10 -2.470 1.257 -0.030
O11 -1.779 0.267 -0.660
H12 0.361 0.638 -2.000
H13 1.927 -1.662 -1.149
H14 3.145 0.119 0.250
H15 -0.503 -1.835 -1.073
H16 0.116 -2.076 0.556
H17 -0.453 0.205 2.324
H18 -2.431 2.085 1.976
H19 -3.213 1.759 -0.621